**Conformers, computed (gas phase, atoms numbered as in the SMILES, hydrogens last, ±0.4 kJ/mol)**

CS[C@@H](O)/C=C/NC(C)=O

conformer: shape | ΔE (kJ/mol)
1: C1-S2-C3-O4 59°; S2-C3-O4-H15 55°; S2-C3-C5-C6 120°; C5-C6-N7-C8 180°; C6-N7-C8-C9 -178° | 0.0
2: C1-S2-C3-O4 -69°; S2-C3-O4-H15 -45°; S2-C3-C5-C6 -121°; C5-C6-N7-C8 -4°; C6-N7-C8-C9 -177° | 0.0
3: C1-S2-C3-O4 -61°; S2-C3-O4-H15 -52°; S2-C3-C5-C6 22°; C5-C6-N7-C8 175°; C6-N7-C8-C9 -178° | 1.3
4: C1-S2-C3-O4 66°; S2-C3-O4-H15 46°; S2-C3-C5-C6 -127°; C5-C6-N7-C8 3°; C6-N7-C8-C9 177° | 3.8
5: C1-S2-C3-O4 59°; S2-C3-O4-H15 177°; S2-C3-C5-C6 120°; C5-C6-N7-C8 -178°; C6-N7-C8-C9 178° | 4.6

CS[C@@H](O)/C=C\NC(C)=O

1: C1-S2-C3-O4 -69°; S2-C3-O4-H15 -44°; S2-C3-C5-C6 -106°; C5-C6-N7-C8 178°; C6-N7-C8-C9 176°; hydrogen bond N7-H···O4 2.00 Å | 0.0
2: C1-S2-C3-O4 -69°; S2-C3-O4-H15 -45°; S2-C3-C5-C6 -106°; C5-C6-N7-C8 178°; C6-N7-C8-C9 -180°; hydrogen bond N7-H···O4 2.00 Å | 0.1
3: C1-S2-C3-O4 63°; S2-C3-O4-H15 58°; S2-C3-C5-C6 -165°; C5-C6-N7-C8 -177°; C6-N7-C8-C9 -176°; hydrogen bond N7-H···O4 2.10 Å | 5.7
4: C1-S2-C3-O4 -68°; S2-C3-O4-H15 -44°; S2-C3-C5-C6 -105°; C5-C6-N7-C8 178°; C6-N7-C8-C9 0°; hydrogen bond N7-H···O4 2.01 Å | 9.5
5: C1-S2-C3-O4 62°; S2-C3-O4-H15 59°; S2-C3-C5-C6 -165°; C5-C6-N7-C8 -177°; C6-N7-C8-C9 2°; hydrogen bond N7-H···O4 2.14 Å | 14.9